Relaxed molecules, calculated positions (Å). Atoms in the order of the SMILES, hydrogens last

NC(=O)CC(=O)SCC(F)F

18
NC(=O)CC(=O)SCC(F)F
N 1.806 -0.364 -2.523
C 2.073 0.772 -1.841
O 3.126 1.371 -1.903
C 0.915 1.328 -1.011
C 0.166 0.296 -0.204
O -0.315 -0.711 -0.679
S 0.043 0.704 1.506
C -0.875 -0.736 2.069
C -2.354 -0.616 1.802
F -2.962 -1.758 2.214
F -2.878 0.401 2.530
H 0.977 -0.893 -2.314
H 2.564 -0.789 -3.025
H 0.194 1.771 -1.702
H 1.318 2.114 -0.379
H -0.715 -0.822 3.142
H -0.486 -1.616 1.562
H -2.597 -0.454 0.754

Double bonds: C2=O3, C5=O6

Angles: N1–C2–O3 124°, N1–C2–C4 115°, O3–C2–C4 120°, C2–C4–C5 115°, C4–C5–O6 124°, C4–C5–S7 113°, O6–C5–S7 123°, C5–S7–C8 99°, S7–C8–C9 112°, C8–C9–F10 109°, C8–C9–F11 110°, F10–C9–F11 107°

CN(/C=C\OC(F)(F)F)CCC(=O)O

24
CN(/C=C\OC(F)(F)F)CCC(=O)O
C -1.006 0.776 2.524
N -0.998 -0.088 1.358
C -0.242 -1.232 1.473
C 0.280 -2.057 0.556
O 0.116 -1.864 -0.822
C 1.169 -2.217 -1.576
F 0.856 -2.006 -2.840
F 2.264 -1.507 -1.288
F 1.494 -3.504 -1.429
C -1.110 0.597 0.081
C 0.171 1.311 -0.333
C 0.031 1.964 -1.676
O -0.972 1.991 -2.341
O 1.183 2.541 -2.074
H -1.845 1.465 2.448
H -1.140 0.174 3.419
H -0.086 1.358 2.635
H -0.085 -1.554 2.493
H 0.771 -2.971 0.841
H -1.395 -0.117 -0.684
H -1.923 1.317 0.165
H 0.448 2.086 0.384
H 1.011 0.617 -0.377
H 1.006 2.925 -2.942

Double bonds: C3=C4, C12=O13

Angles: C1–N2–C3 116°, C1–N2–C10 115°, C3–N2–C10 121°, N2–C3–C4 132°, C3–C4–O5 123°, C4–O5–C6 115°, O5–C6–F7 108°, O5–C6–F8 112°, O5–C6–F9 112°, F7–C6–F8 108°, F7–C6–F9 109°, F8–C6–F9 107°, N2–C10–C11 113°, C10–C11–C12 112°, C11–C12–O13 126°, C11–C12–O14 112°, O13–C12–O14 123°

C3=C4 Z: N2 and O5 on the same side